A molecule relaxed and distorted, calculated positions (Å). Atoms in the order of the SMILES, hydrogens last

# O=C[C@H]1N[C@H]1[N+](=O)[O-]

Relaxed:
atom x y z
O1 -1.964 -1.060 -1.598
C2 -0.894 -0.705 -1.169
C3 -0.584 -0.771 0.289
N4 0.801 -0.994 0.749
C5 0.218 0.290 0.960
N6 0.694 1.426 0.136
O7 0.290 2.526 0.463
O8 1.448 1.184 -0.796
H9 -0.095 -0.337 -1.830
H10 -1.348 -1.256 0.880
H11 1.439 -0.930 -0.043
H12 -0.005 0.626 1.960

5.7 kcal/mol higher:
atom x y z
O1 -1.973 -1.050 -1.582
C2 -0.894 -0.678 -1.132
C3 -0.562 -0.794 0.275
N4 0.790 -1.012 0.707
C5 0.261 0.312 0.954
N6 0.736 1.427 0.119
O7 0.244 2.531 0.459
O8 1.462 1.163 -0.778
H9 -0.078 -0.298 -1.828
H10 -1.339 -1.239 0.874
H11 1.438 -0.937 -0.065
H12 -0.046 0.619 1.939